**Reaction enthalpies from bond strengths (calculated, gas phase, 298.15 K, bond dissociation enthalpies in kcal/mol, from a machine-learned potential, ±0.5 kcal/mol)**

COC1COOO1 + [H][H] → C + OC1COOO1; broken C-O in COC1COOO1 83.8, H-H in [H][H] 104.1; formed C-H in C 104.7, O-H in OC1COOO1 107.4; ΔH 187.9 - 212.1 = -24.2 kcal/mol

Cc1ncc(C#N)cn1 + [H][H] → C + N#Cc1cncnc1; broken C-C in Cc1ncc(C#N)cn1 104.4, H-H in [H][H] 104.1; formed C-H in C 104.7, C-H in N#Cc1cncnc1 109.9; ΔH 208.5 - 214.6 = -6.1 kcal/mol